# Conformers of NCc1scnc1NC(=O)Nc1ccc2c(c1)CCCC2, calculated (isolated molecules, atoms numbered as in the SMILES, hydrogens last, from a machine-learned potential, ±0.4 kJ/mol)

conformer: shape, energy above the lowest (kJ/mol)
1: H22-N1-C2-C3 -67°; N1-C2-C3-S4 136°; N6-C7-N8-C9 11°; C7-N8-C9-O10 178°; N8-C9-N11-C12 180°; hydrogen bond N8-H···N1 2.18 Å; hydrogen bond N11-H···N6 1.92 Å, 0.0
2: H22-N1-C2-C3 174°; N1-C2-C3-S4 136°; N6-C7-N8-C9 13°; C7-N8-C9-O10 177°; N8-C9-N11-C12 179°; hydrogen bond N8-H···N1 2.18 Å; hydrogen bond N11-H···N6 1.93 Å, 0.0
3: H22-N1-C2-C3 171°; N1-C2-C3-S4 -28°; N6-C7-N8-C9 12°; C7-N8-C9-O10 173°; N8-C9-N11-C12 -179°; hydrogen bond N11-H···N6 1.91 Å, 7.5
4: H22-N1-C2-C3 -69°; N1-C2-C3-S4 -29°; N6-C7-N8-C9 12°; C7-N8-C9-O10 173°; N8-C9-N11-C12 -178°; hydrogen bond N11-H···N6 1.91 Å, 7.5
5: H22-N1-C2-C3 -55°; N1-C2-C3-S4 -93°; N6-C7-N8-C9 -2°; C7-N8-C9-O10 -177°; N8-C9-N11-C12 179°; hydrogen bond N11-H···N6 1.91 Å, 10.7